# Conformers, computed (isolated molecules, atoms numbered as in the SMILES, hydrogens last, machine-learned potential, ±0.1 kcal/mol)

## C=C/C=C(/C)C(=O)CC=C

{"conformer": "1", "shape": "C1-C2-C3-C4 -180°; C3-C4-C6-O7 -28°; C4-C6-C8-C9 -74°; C6-C8-C9-C10 124°", "energy_above_the_lowest_kcal_per_mol": 0.00}
{"conformer": "2", "shape": "C1-C2-C3-C4 -180°; C3-C4-C6-O7 27°; C4-C6-C8-C9 172°; C6-C8-C9-C10 -129°", "energy_above_the_lowest_kcal_per_mol": 0.00}
{"conformer": "3", "shape": "C1-C2-C3-C4 -180°; C3-C4-C6-O7 24°; C4-C6-C8-C9 180°; C6-C8-C9-C10 129°", "energy_above_the_lowest_kcal_per_mol": 0.14}
{"conformer": "4", "shape": "C1-C2-C3-C4 -180°; C3-C4-C6-O7 26°; C4-C6-C8-C9 -100°; C6-C8-C9-C10 124°", "energy_above_the_lowest_kcal_per_mol": 0.26}
{"conformer": "5", "shape": "C1-C2-C3-C4 178°; C3-C4-C6-O7 143°; C4-C6-C8-C9 -41°; C6-C8-C9-C10 -111°", "energy_above_the_lowest_kcal_per_mol": 1.38}

## C=C/C=C(/C)C(=O)Oc1ccccc1

{"conformer": "1", "shape": "C1-C2-C3-C4 179°; C3-C4-C6-O7 -4°; C4-C6-O8-C9 179°; C6-O8-C9-C10 122°", "energy_above_the_lowest_kcal_per_mol": 0.00}
{"conformer": "2", "shape": "C1-C2-C3-C4 -180°; C3-C4-C6-O7 7°; C4-C6-O8-C9 -178°; C6-O8-C9-C10 76°", "energy_above_the_lowest_kcal_per_mol": 0.06}
{"conformer": "3", "shape": "C1-C2-C3-C4 -180°; C3-C4-C6-O7 176°; C4-C6-O8-C9 179°; C6-O8-C9-C10 98°", "energy_above_the_lowest_kcal_per_mol": 0.84}
{"conformer": "4", "shape": "C1-C2-C3-C4 -175°; C3-C4-C6-O7 -57°; C4-C6-O8-C9 -28°; C6-O8-C9-C10 134°", "energy_above_the_lowest_kcal_per_mol": 5.13}
{"conformer": "5", "shape": "C1-C2-C3-C4 45°; C3-C4-C6-O7 -128°; C4-C6-O8-C9 -177°; C6-O8-C9-C10 55°", "energy_above_the_lowest_kcal_per_mol": 5.15}

## C=C/C=C(\C)C(=O)P(C)C

{"conformer": "1", "shape": "C1-C2-C3-C4 180°; C3-C4-C6-O7 -180°; C4-C6-P8-C9 131°", "energy_above_the_lowest_kcal_per_mol": 0.00}
{"conformer": "2", "shape": "C1-C2-C3-C4 -180°; C3-C4-C6-O7 24°; C4-C6-P8-C9 172°", "energy_above_the_lowest_kcal_per_mol": 1.25}
{"conformer": "3", "shape": "C1-C2-C3-C4 36°; C3-C4-C6-O7 -164°; C4-C6-P8-C9 71°", "energy_above_the_lowest_kcal_per_mol": 1.75}
{"conformer": "4", "shape": "C1-C2-C3-C4 180°; C3-C4-C6-O7 0°; C4-C6-P8-C9 -131°", "energy_above_the_lowest_kcal_per_mol": 3.65}
{"conformer": "5", "shape": "C1-C2-C3-C4 28°; C3-C4-C6-O7 -18°; C4-C6-P8-C9 -165°", "energy_above_the_lowest_kcal_per_mol": 4.14}

## C=C/C=C(/C)C(=O)c1ccncc1

{"conformer": "1", "shape": "C1-C2-C3-C4 180°; C3-C4-C6-O7 127°; C4-C6-C8-C9 166°", "energy_above_the_lowest_kcal_per_mol": 0.00}
{"conformer": "2", "shape": "C1-C2-C3-C4 177°; C3-C4-C6-O7 63°; C4-C6-C8-C9 -160°", "energy_above_the_lowest_kcal_per_mol": 0.86}
{"conformer": "3", "shape": "C1-C2-C3-C4 -178°; C3-C4-C6-O7 -89°; C4-C6-C8-C9 -10°", "energy_above_the_lowest_kcal_per_mol": 0.93}
{"conformer": "4", "shape": "C1-C2-C3-C4 -40°; C3-C4-C6-O7 124°; C4-C6-C8-C9 166°", "energy_above_the_lowest_kcal_per_mol": 2.45}

## C=C/C=C(\C)C(=O)c1ccncc1

{"conformer": "1", "shape": "C1-C2-C3-C4 180°; C3-C4-C6-O7 157°; C4-C6-C8-C9 144°", "energy_above_the_lowest_kcal_per_mol": 0.00}
{"conformer": "2", "shape": "C1-C2-C3-C4 -179°; C3-C4-C6-O7 28°; C4-C6-C8-C9 36°", "energy_above_the_lowest_kcal_per_mol": 2.40}
{"conformer": "3", "shape": "C1-C2-C3-C4 -37°; C3-C4-C6-O7 155°; C4-C6-C8-C9 -41°", "energy_above_the_lowest_kcal_per_mol": 3.18}
{"conformer": "4", "shape": "C1-C2-C3-C4 35°; C3-C4-C6-O7 155°; C4-C6-C8-C9 -41°", "energy_above_the_lowest_kcal_per_mol": 3.39}
{"conformer": "5", "shape": "C1-C2-C3-C4 30°; C3-C4-C6-O7 -32°; C4-C6-C8-C9 148°", "energy_above_the_lowest_kcal_per_mol": 5.40}

## C=C/C=C(\C)C(C)=O

{"conformer": "1", "shape": "C1-C2-C3-C4 -180°; C3-C4-C6-C7 0°", "energy_above_the_lowest_kcal_per_mol": 0.00}
{"conformer": "2", "shape": "C1-C2-C3-C4 -180°; C3-C4-C6-C7 177°", "energy_above_the_lowest_kcal_per_mol": 1.94}
{"conformer": "3", "shape": "C1-C2-C3-C4 -36°; C3-C4-C6-C7 1°", "energy_above_the_lowest_kcal_per_mol": 3.30}
{"conformer": "4", "shape": "C1-C2-C3-C4 -39°; C3-C4-C6-C7 -177°", "energy_above_the_lowest_kcal_per_mol": 5.21}